# Conformers (computed, gas phase, atoms numbered as in the SMILES, hydrogens last, machine-learned potential, ±0.4 kJ/mol)

## CC(C)c1cccc(C(=O)C[N+](=O)[O-])c1

| conformer | shape | energy above the lowest (kJ/mol) |
| --- | --- | --- |
| 1 | C1-C2-C4-C5 -120°; C7-C8-C9-O10 -14°; C8-C9-C11-N12 -55°; C9-C11-N12-O13 -48° | 0.00 |
| 2 | C1-C2-C4-C5 -120°; C7-C8-C9-O10 -178°; C8-C9-C11-N12 -179°; C9-C11-N12-O13 89° | 0.54 |
| 3 | C1-C2-C4-C5 64°; C7-C8-C9-O10 13°; C8-C9-C11-N12 55°; C9-C11-N12-O13 46° | 1.50 |
| 4 | C1-C2-C4-C5 -113°; C7-C8-C9-O10 -165°; C8-C9-C11-N12 56°; C9-C11-N12-O13 46° | 1.59 |
| 5 | C1-C2-C4-C5 63°; C7-C8-C9-O10 -165°; C8-C9-C11-N12 56°; C9-C11-N12-O13 45° | 1.70 |

## O=C(O)CSSC[SiH3]

| conformer | shape | energy above the lowest (kJ/mol) |
| --- | --- | --- |
| 1 | O1-C2-O3-H9 -2°; O1-C2-C4-S5 89°; C2-C4-S5-S6 -81°; C4-S5-S6-C7 85°; S5-S6-C7-Si8 35° | 0.00 |
| 2 | O1-C2-O3-H9 -2°; O1-C2-C4-S5 90°; C2-C4-S5-S6 -81°; C4-S5-S6-C7 88°; S5-S6-C7-Si8 176° | 2.12 |
| 3 | O1-C2-O3-H9 -1°; O1-C2-C4-S5 -9°; C2-C4-S5-S6 77°; C4-S5-S6-C7 -96°; S5-S6-C7-Si8 168° | 3.34 |
| 4 | O1-C2-O3-H9 0°; O1-C2-C4-S5 -2°; C2-C4-S5-S6 -75°; C4-S5-S6-C7 95°; S5-S6-C7-Si8 71° | 4.43 |
| 5 | O1-C2-O3-H9 2°; O1-C2-C4-S5 -110°; C2-C4-S5-S6 39°; C4-S5-S6-C7 74°; S5-S6-C7-Si8 175° | 6.17 |

## CC(C)(C)C[C@@H](N)C[N+](=O)[O-]

| conformer | shape | energy above the lowest (kJ/mol) |
| --- | --- | --- |
| 1 | C1-C2-C5-C6 162°; C2-C5-C6-N7 61°; C5-C6-N7-H24 62°; C5-C6-C8-N9 179°; C6-C8-N9-O10 -73° | 0.00 |
| 2 | C1-C2-C5-C6 -173°; C2-C5-C6-N7 95°; C5-C6-N7-H24 -165°; C5-C6-C8-N9 69°; C6-C8-N9-O10 71° | 1.13 |
| 3 | C1-C2-C5-C6 176°; C2-C5-C6-N7 147°; C5-C6-N7-H24 175°; C5-C6-C8-N9 163°; C6-C8-N9-O10 76°; hydrogen bond N7-H···O10 2.30 Å | 2.44 |
| 4 | C1-C2-C5-C6 44°; C2-C5-C6-N7 62°; C5-C6-N7-H24 64°; C5-C6-C8-N9 -54°; C6-C8-N9-O10 107° | 2.73 |
| 5 | C1-C2-C5-C6 -45°; C2-C5-C6-N7 173°; C5-C6-N7-H24 -58°; C5-C6-C8-N9 -52°; C6-C8-N9-O10 -31°; hydrogen bond N7-H···O10 2.30 Å | 5.15 |

## C#CCC/N=C(\CSC)OC

| conformer | shape | energy above the lowest (kJ/mol) |
| --- | --- | --- |
| 1 | C2-C3-C4-N5 -67°; C3-C4-N5-C6 109°; N5-C6-C7-S8 76°; C6-C7-S8-C9 57°; N5-C6-O10-C11 1° | 0.00 |
| 2 | C2-C3-C4-N5 176°; C3-C4-N5-C6 113°; N5-C6-C7-S8 -73°; C6-C7-S8-C9 -59°; N5-C6-O10-C11 1° | 1.73 |
| 3 | C2-C3-C4-N5 -67°; C3-C4-N5-C6 104°; N5-C6-C7-S8 103°; C6-C7-S8-C9 -67°; N5-C6-O10-C11 -2° | 3.41 |
| 4 | C2-C3-C4-N5 176°; C3-C4-N5-C6 101°; N5-C6-C7-S8 80°; C6-C7-S8-C9 62°; N5-C6-O10-C11 -1° | 4.85 |
| 5 | C2-C3-C4-N5 61°; C3-C4-N5-C6 111°; N5-C6-C7-S8 -73°; C6-C7-S8-C9 -55°; N5-C6-O10-C11 1° | 5.92 |

## Nc1ccc(C2=CCC[C@@H]2C(F)F)cc1

| conformer | shape | energy above the lowest (kJ/mol) |
| --- | --- | --- |
| 1 | H16-N1-C2-C3 -157°; C4-C5-C6-C7 -160°; C9-C10-C11-F12 -49° | 0.00 |
| 2 | H16-N1-C2-C3 -27°; C4-C5-C6-C7 35°; C9-C10-C11-F12 -57° | 3.53 |
| 3 | H16-N1-C2-C3 -27°; C4-C5-C6-C7 -161°; C9-C10-C11-F12 63° | 4.26 |
| 4 | H16-N1-C2-C3 26°; C4-C5-C6-C7 -162°; C9-C10-C11-F12 64° | 4.63 |
| 5 | H16-N1-C2-C3 156°; C4-C5-C6-C7 39°; C9-C10-C11-F12 54° | 7.32 |

## NC(=O)N1C[C@@H](S)CC1=O

| conformer | shape | energy above the lowest (kJ/mol) |
| --- | --- | --- |
| 1 | H11-N1-C2-O3 -4°; N1-C2-N4-C5 -180°; C5-C6-S7-H16 61°; hydrogen bond N1-H···O10 1.92 Å | 0.00 |
| 2 | H11-N1-C2-O3 -175°; N1-C2-N4-C5 -179°; C5-C6-S7-H16 -67°; hydrogen bond N1-H···O10 1.93 Å | 0.18 |
| 3 | H11-N1-C2-O3 5°; N1-C2-N4-C5 -180°; C5-C6-S7-H16 56°; hydrogen bond N1-H···O10 1.92 Å | 0.39 |
| 4 | H11-N1-C2-O3 0°; N1-C2-N4-C5 -180°; C5-C6-S7-H16 -59°; hydrogen bond N1-H···O10 1.92 Å | 0.47 |
| 5 | H11-N1-C2-O3 -4°; N1-C2-N4-C5 -180°; C5-C6-S7-H16 -173°; hydrogen bond N1-H···O10 1.92 Å | 1.39 |